Tautomers (calculated, gas phase, 298.15 K, from a machine-learned potential, ±0.3 kcal/mol)

tautomer A: tautomer B, ΔH (A to B) (kcal/mol), ΔG (A to B) (kcal/mol)
- COOCC(C)=O: C=C(O)COOC, 11.5, 12.2
- COOCC(C)=O: COOC=C(C)O, 7.4, 7.4
- COOCC(N)=O: COOCC(=N)O, 14.2, 14.1
- COOCC(N)=O: COOC=C(N)O, 23.0, 22.7
- COOCC=O: COOC=CO, 5.9, 6.7